## Bond strengths, calculated (gas phase, 298.15 K, ±0.4 kcal/mol)

### O=C1CCCC1F

bond	radicals formed	bond dissociation enthalpy (kcal/mol)
C-H	O=C1CCC[C]1F + [H]	88.1
C-H	O=C1[CH]CCC1F + [H]	90.8
C-H	O=C1C[CH]CC1F + [H]	98.5
C-H	O=C1CC[CH]C1F + [H]	99.4
C-F	O=C1[CH]CCC1 + [F]	101.3

### O=C1CCCC1O

bond	radicals formed	bond dissociation enthalpy (kcal/mol)
C-H	O=C1CCC[C]1O + [H]	79.0
C-O	O=C1[CH]CCC1 + [OH]	87.6
C-H	O=C1[CH]CCC1O + [H]	91.5
C-H	O=C1C[CH]CC1O + [H]	98.4
C-H	O=C1CC[CH]C1O + [H]	100.3
O-H	[O]C1CCCC1=O + [H]	104.9

### O=C1CCCC1OC(F)(F)F

bond	radicals formed	bond dissociation enthalpy (kcal/mol)
C-O	O=C1[CH]CCC1 + [O]C(F)(F)F	87.1
C-H	O=C1CCC[C]1OC(F)(F)F + [H]	88.6
C-H	O=C1[CH]CCC1OC(F)(F)F + [H]	91.0
C-H	O=C1C[CH]CC1OC(F)(F)F + [H]	98.6
C-H	O=C1CC[CH]C1OC(F)(F)F + [H]	99.5
C-O	[O]C1CCCC1=O + F[C](F)F	99.6
C-F	O=C1CCCC1O[C](F)F + [F]	127.4

### O=C1CCCC1S

bond	radicals formed	bond dissociation enthalpy (kcal/mol)
C-S	O=C1[CH]CCC1 + [SH]	66.4
C-H	O=C1CCC[C]1S + [H]	79.6
S-H	O=C1CCCC1[S] + [H]	87.9
C-H	O=C1[CH]CCC1S + [H]	91.8
C-H	O=C1CC[CH]C1S + [H]	98.1
C-H	O=C1C[CH]CC1S + [H]	98.7